## Computed geometry (isolated molecules, Å, at the energy minimum)

26
C11H13NS
H 1.789 1.252 0.466
H 4.007 -0.558 -1.076
H -1.318 1.740 -1.593
H 1.938 -1.177 -2.418
C -0.285 0.914 0.096
C 1.545 0.736 -1.580
H -3.521 0.860 -0.945
H -4.836 -0.141 0.811
C 1.837 -0.739 -1.427
C 3.097 -0.950 -0.635
C -1.415 1.158 -0.686
H 1.028 2.507 -0.523
C 3.144 -1.571 0.542
S 1.744 1.514 -2.991
C -2.807 -0.096 0.841
N -4.046 -0.648 1.175
C -1.681 -0.345 1.626
H 0.423 -0.046 1.876
H 4.077 -1.703 1.070
H -1.778 -0.932 2.530
C 1.066 1.437 -0.332
H 1.001 -1.216 -0.910
H -4.160 -0.844 2.156
C -2.658 0.663 -0.322
C -0.440 0.155 1.252
H 2.248 -1.972 0.999

Structure: C=CCC(=S)Cc1ccc(N)cc1

14
C3H8ClNO
H 1.346 -1.033 -0.681
N 1.239 0.996 -0.201
H -1.158 -2.210 -0.273
C 0.005 0.938 0.511
O 0.705 -1.732 -0.860
H -1.885 -0.036 0.466
C -0.941 -0.087 -0.077
H 0.207 0.727 1.557
H 1.878 1.655 0.221
H 1.085 1.278 -1.161
H -1.144 0.164 -1.120
H -0.104 -1.721 1.049
C -0.382 -1.502 0.011
Cl -0.851 2.562 0.558

Structure: N[C@@H](Cl)CCO

18
C7H8O3
C -0.372 2.064 2.334
H -0.157 -0.020 2.638
C -0.209 0.793 1.934
O -0.050 -2.035 1.872
H -0.453 2.314 3.381
C 0.156 -1.987 0.686
H 0.790 1.295 -2.104
H -0.948 1.009 -2.175
O 0.472 -1.740 -2.185
H -0.151 1.375 -0.113
H -0.431 2.876 1.621
O 0.466 -3.081 -0.001
C 0.210 -0.707 -1.578
C -0.099 0.498 0.521
H 0.559 -2.837 -0.949
C 0.027 0.564 -2.367
H 0.115 0.316 -3.419
C 0.076 -0.697 -0.098

Structure: C=C/C=C(/C(C)=O)C(=O)O

31
C9H13BN6O2
O 0.903 -3.009 -2.401
H 2.584 -1.083 -2.051
C 0.713 1.196 0.221
O -0.967 -2.718 -0.998
C 0.024 1.979 1.164
H 3.723 -1.466 -0.049
N 2.177 -0.685 -1.213
H -3.291 -0.143 2.427
H -3.502 -0.875 0.818
C -1.862 0.461 0.962
H 2.293 -2.507 -0.076
N -1.195 -0.253 0.081
H 0.503 -3.872 -2.529
N 0.345 -0.065 -2.656
C -1.270 1.623 1.535
H 1.722 1.429 -0.089
H 2.287 -1.003 0.856
C 0.510 3.141 1.806
C 2.636 -1.466 -0.066
C -3.237 0.031 1.354
H -1.392 -1.989 -0.506
H 0.663 -0.614 -3.446
C 0.714 -0.726 -1.405
H -3.958 0.815 1.127
H 0.797 0.841 -2.707
N -0.196 3.816 2.675
C 0.067 0.103 -0.302
B 0.152 -2.229 -1.566
N -1.465 3.395 2.991
H 1.502 3.522 1.597
N -1.981 2.349 2.448

Structure: CN[C@@](N)(B(O)O)c1cc2cnnnc2c(C)n1